# Isomers, computed (gas phase, 298.15 K)

## C17H13NO (±0.8 kcal/mol)

isomer,enthalpy above the lowest of these (kcal/mol)
COc1cccn1C#Cc1ccc2ccccc2c1,76.3
O=C(Nc1ccccc1)c1ccc2ccccc2c1,0.0
O=C(Cc1ccccc1)c1cccc2ccncc12,18.7
Oc1cccc2ccc(/N=C/c3ccccc3)cc12,18.5
C#Cc1ccn(C#C[C@H]2Cc3ccccc3CO2)c1,118.3
O=C(Cc1ccccc1)c1ccc2ncccc2c1,13.9

## C14H17NO (±0.7 kcal/mol)

isomer,enthalpy above the lowest of these (kcal/mol)
C=C[C@@H](C[C@@H](C=C)C(N)=O)c1ccccc1,0.0
C=C(CO/C=C\C1CCC1)c1ccncc1,44.3
C=C[C@H](OC/C=C/C(=C)C)c1ccncc1,38.0
C=CC/C=C/OCC(=C)c1ccc(N)cc1,34.2
C=CC(C=C)OC/C=C/c1ccc(N)cc1,35.8
C=C(C)C(=C)CO/C=C\c1ccc(N)cc1,27.5

## C17H17N5O2 (±0.3 kcal/mol)

isomer,enthalpy above the lowest of these (kcal/mol)
CN(c1cccc(CCO)c1)c1nc(/C=N/O)nc2cnccc12,1.4
CN(c1cccc(CCO)c1)c1nc(/C=N\O)nc2cnccc12,0.0

## C18H17NO (±0.9 kcal/mol)

isomer,enthalpy above the lowest of these (kcal/mol)
C#Cc1cccc(C(=O)c2ncccc2C(C)(C)C)c1,42.0
OCc1ccncc1C#C[C@H]1CCc2ccccc2C1,35.7
C[C@H](c1ccc(CO)cc1)c1cccc2cnccc12,0.0
CCOc1cc(Nc2ccccc2)c2ccccc2c1,1.6